## Computed enthalpies of homolysis (isolated molecules, 298.15 K, machine-learned potential, ±0.5 kcal/mol)

### C=CC(NC(=O)c1ccccc1)C(=O)OC

bond	radicals formed	enthalpy of homolysis (kcal/mol)
C-C	C=C[CH]NC(=O)c1ccccc1 + CO[C]=O	72.6
C-N	C=C[CH]C(=O)OC + [NH]C(=O)c1ccccc1	76.0
C-H	C=C[C](NC(=O)c1ccccc1)C(=O)OC + [H] (hydrogen atom)	80.7
C-C	[CH]=C (vinyl radical) + COC(=O)[CH]NC(=O)c1ccccc1	83.5
C-O	C=CC(NC(=O)c1ccccc1)C([O])=O + [CH3] (methyl radical)	89.5
C-N	C=CC([NH])C(=O)OC + O=[C]c1ccccc1	97.7
C-H	[CH2]OC(=O)C(C=C)NC(=O)c1ccccc1 + [H] (hydrogen atom)	101.0
C-O	C=CC([C]=O)NC(=O)c1ccccc1 + C[O] (methoxy radical)	101.6
C-C	C=CC(N[C]=O)C(=O)OC + [c]1ccccc1 (phenyl radical)	101.8
N-H	C=CC([N]C(=O)c1ccccc1)C(=O)OC + [H] (hydrogen atom)	108.3
C-H	C=[C]C(NC(=O)c1ccccc1)C(=O)OC + [H] (hydrogen atom)	110.5
C-H	C=CC(NC(=O)c1[c]cccc1)C(=O)OC + [H] (hydrogen atom)	111.0
C-H	[CH]=CC(NC(=O)c1ccccc1)C(=O)OC + [H] (hydrogen atom)	112.3
C-H	C=CC(NC(=O)c1cc[c]cc1)C(=O)OC + [H] (hydrogen atom)	112.7
C-H	C=CC(NC(=O)c1c[c]ccc1)C(=O)OC + [H] (hydrogen atom)	112.8

### CC(=O)C1CC(O)C(=O)O1

bond	radicals formed	enthalpy of homolysis (kcal/mol)
C-C	C[C]=O (acetyl radical) + O=C1O[CH]CC1O	81.0
C-H	CC(=O)C1C[C](O)C(=O)O1 + [H] (hydrogen atom)	84.6
C-H	CC(=O)[C]1CC(O)C(=O)O1 + [H] (hydrogen atom)	86.5
C-C	[CH3] (methyl radical) + O=[C]C1CC(O)C(=O)O1	87.0
C-O	CC(=O)C1C[CH]C(=O)O1 + [OH] (hydroxyl radical)	89.4
C-H	[CH2]C(=O)C1CC(O)C(=O)O1 + [H] (hydrogen atom)	95.8
C-H	CC(=O)C1[CH]C(O)C(=O)O1 + [H] (hydrogen atom)	101.2
O-H	CC(=O)C1CC([O])C(=O)O1 + [H] (hydrogen atom)	107.7

### CC(F)[N+](=O)[O-]

bond	radicals formed	enthalpy of homolysis (kcal/mol)
C-N	C[CH]F + O=[N+][O-]	60.0
C-C	[CH3] (methyl radical) + O=[N+]([O-])[CH]F	93.5
C-H	C[C](F)[N+](=O)[O-] + [H] (hydrogen atom)	97.2
C-H	[CH2]C(F)[N+](=O)[O-] + [H] (hydrogen atom)	104.0
C-F	C[CH][N+](=O)[O-] + [F] (fluorine atom)	108.1